## Calculated interaction energies of C=COCSC and S, O···S (gas phase, molecules kept rigid in the shapes that they have in contact, zero with the same shapes far apart, ±0.4 kJ/mol)

| distance (Å) | energy (kJ/mol) |
| --- | --- |
| 3.08 | -7 |
| 3.28 | -14 |
| 3.48 | -16 |
| 3.68 | -15 |
| 3.88 | -13 |
| 4.18 | -10 |
| 4.48 | -8 |
| 4.98 | -5 |
| 5.48 | -3 |
| 6.48 | -1 |
| 7.48 | -1 |
| 9.48 | 0 |